A distorted molecule, calculated positions (Å) and forces (meV/Å, ±9). Atoms in the order of the SMILES, hydrogens last

**O=C(/C=C/Cc1ccccc1)CB(O)O**

Energy above the relaxed shape: 2853 meV

{"atoms": ["O", "C", "C", "C", "C", "C", "C", "C", "C", "C", "C", "C", "B", "O", "O", "H", "H", "H", "H", "H", "H", "H", "H", "H", "H", "H", "H", "H"],
 "positions": [[1.007, 1.764, 3.051], [0.944, 0.807, 2.289], [-0.364, 0.48, 1.687], [-0.559, -0.454, 0.75], [-1.881, -0.731, 0.106], [-1.834, -0.427, -1.373], [-1.645, -1.13, -2.408], [-1.536, -1.142, -3.664], [-1.679, 0.169, -4.101], [-1.897, 1.184, -3.175], [-1.969, 0.887, -1.82], [2.163, -0.012, 1.944], [3.411, 0.159, 2.909], [4.425, -0.741, 2.76], [3.508, 1.143, 3.832], [-1.185, 1.089, 2.044], [0.28, -1.038, 0.387], [-2.656, -0.136, 0.588], [-2.136, -1.785, 0.246], [-1.511, -2.461, -1.971], [-1.369, -1.936, -4.379], [-1.625, 0.399, -5.157], [-2.012, 2.206, -3.508], [-2.134, 1.679, -1.101], [1.901, -1.066, 1.853], [2.476, 0.287, 0.937], [5.145, -0.555, 3.367], [2.696, 1.673, 3.807]],
 "forces": [[-9.0, 3.0, 1.0], [15.0, -32.0, 5.0], [-26.0, -18.0, -18.0], [59.0, 26.0, -49.0], [76.0, -487.0, -301.0], [-1143.0, 5999.0, 3692.0], [1459.0, -14111.0, 5007.0], [206.0, 2823.0, -6818.0], [23.0, 730.0, -1486.0], [-13.0, 183.0, -93.0], [-272.0, 1443.0, 742.0], [1.0, 33.0, -2.0], [24.0, -19.0, -15.0], [-15.0, 19.0, 11.0], [-6.0, -13.0, -5.0], [-16.0, 14.0, 3.0], [-4.0, -7.0, -4.0], [-9.0, 47.0, -101.0], [25.0, -6.0, -63.0], [-308.0, 3190.0, -1002.0], [-25.0, -160.0, 570.0], [-22.0, 191.0, -47.0], [8.0, -48.0, 17.0], [-21.0, 208.0, -54.0], [-3.0, -13.0, -4.0], [-6.0, -6.0, 13.0], [-3.0, 1.0, -3.0], [4.0, 9.0, 5.0]]}